**Isomers of C14H16N4OS, calculated (gas phase, 298.15 K, ±0.9 kcal/mol)**

isomer: enthalpy above the lowest of these (kcal/mol)
- CC(C)(C)[C@@H]1C[C@@H](O)c2n[nH]c(C#Cc3ncsn3)c21: 48.8
- c1ccc2nc(S[C@@H]3CC[C@H]4CCO[C@H]4N3)nnc2c1: 24.9
- CSc1ccccc1C(=O)Nc1n[nH]c2c1CCCN2: 0.0